# Conformers of NCCC(=O)/C=C\OC(F)(F)F, computed (gas phase, atoms numbered as in the SMILES, hydrogens last, ±0.1 kcal/mol)

conformer  shape                                                                                      energy above the lowest (kcal/mol)
1          H13-N1-C2-C3 74°; N1-C2-C3-C4 -67°; C2-C3-C4-O5 -2°; C3-C4-C6-C7 0°; C6-C7-O8-C9 -176°     0.00
2          H13-N1-C2-C3 -68°; N1-C2-C3-C4 -176°; C2-C3-C4-O5 1°; C3-C4-C6-C7 0°; C6-C7-O8-C9 -176°    1.61
3          H13-N1-C2-C3 58°; N1-C2-C3-C4 -64°; C2-C3-C4-O5 94°; C3-C4-C6-C7 0°; C6-C7-O8-C9 -178°     1.75
4          H13-N1-C2-C3 -61°; N1-C2-C3-C4 -51°; C2-C3-C4-O5 118°; C3-C4-C6-C7 -24°; C6-C7-O8-C9 179°  2.02
5          H13-N1-C2-C3 -61°; N1-C2-C3-C4 177°; C2-C3-C4-O5 99°; C3-C4-C6-C7 -2°; C6-C7-O8-C9 176°    2.14